**Geometry, computed (gas phase, Å, at the energy minimum)**

29
C12H11F3O3
O -4.7122 2.4659 -1.1305
C 3.7999 -1.6730 3.0250
C -0.8337 -0.4190 -1.6073
C -3.5900 2.1961 -1.9173
O -3.4150 0.2138 -0.6483
C 2.7742 -1.1473 2.0626
H 2.4170 -3.0375 1.1187
F 4.1462 -2.9340 2.7595
H 2.9367 0.8519 2.8314
C 0.8612 -0.1250 0.3302
C -1.8330 0.3738 -2.4285
C 2.1549 -1.9911 1.1527
F 4.9171 -0.9364 2.9977
C 2.4450 0.2067 2.1174
H -1.3559 1.2210 -2.9195
H -1.3399 -1.2327 -1.0852
H -2.8080 2.9500 -1.7744
H -2.2643 -0.2600 -3.2066
H -0.0698 -0.8693 -2.2436
F 3.3470 -1.6416 4.2850
C 1.1972 -1.4759 0.2850
H 1.2165 1.7584 1.2755
C -2.9770 0.8636 -1.5743
H 0.7180 -2.1375 -0.4216
H -3.8565 2.1976 -2.9792
O -0.4547 1.6456 -0.4986
C 1.4910 0.7140 1.2537
C -0.1634 0.4688 -0.5804
H -4.7488 1.7531 -0.4790
SMILES: O=C(CO)CCC(=O)c1ccc(C(F)(F)F)cc1

26
C8H15N3
H 3.6940 -0.0744 -0.2021
H 2.9485 2.0701 0.4825
H 2.5330 -1.3464 -0.5911
N -1.0014 2.1310 1.9760
H -1.2031 -2.1201 -1.2874
H 0.8178 -0.8439 1.7103
H 1.2291 2.4542 0.5129
H 2.8123 -0.0175 -1.7381
C 2.7342 -0.2801 -0.6731
H -1.8849 -2.6612 0.2256
C -2.0090 -1.9373 -0.5770
N -0.1130 -1.1366 1.4325
H 2.0675 2.2775 -1.0443
C -1.9762 -0.5349 -0.0426
C 1.9964 1.8954 -0.0154
H -0.6727 -1.2493 2.2677
H 0.4225 -0.7318 -1.1223
C -3.0282 0.2805 -0.1332
H -2.9563 -2.1202 -1.0790
H -3.9353 -0.0519 -0.6180
C -0.8659 1.1662 1.3512
C 0.3736 0.1798 -0.5294
H 0.0034 0.9845 -1.1736
C -0.6630 -0.0870 0.5851
H -3.0168 1.2823 0.2720
N 1.6935 0.4710 0.0107
SMILES: C=C(C)[C@](N)(C#N)CN(C)C

21
C5H12N2O2
H 2.0603 0.1142 0.4312
H -1.4147 -2.8505 1.0242
O -2.6628 -1.0780 -0.8011
H -0.1096 0.4690 1.5289
H 0.5393 0.7103 -2.1485
H 2.2976 0.6621 -2.0132
C -1.3672 -1.7646 1.0552
O -3.6801 -1.3058 1.1027
C 1.4228 2.1330 0.0875
C 1.2658 0.6314 -0.1125
H 1.3728 2.4007 1.1429
H 0.6327 2.6750 -0.4354
C -0.0621 0.1794 0.4766
H -0.1645 -1.6077 -0.5294
H 2.3782 2.4788 -0.3048
H -1.4609 -1.4137 2.0783
H 1.3665 -0.8022 -1.7576
N -0.2166 -1.2709 0.4213
N -2.6907 -1.3322 0.3911
H -0.8778 0.6966 -0.0466
C 1.3709 0.2750 -1.5909
SMILES: CC(C)CNC[N+](=O)[O-]

38
C16H16N4OS
H 1.8384 -0.1712 1.1934
N -0.7202 -0.1347 -1.8191
H -0.5519 -2.0655 3.2818
C -0.0209 2.2528 2.6365
H 2.7999 -2.5185 -1.8350
H -1.7397 -1.4206 -0.5275
C 1.5240 -0.3725 0.1745
H -1.0388 3.7303 -4.3100
C 0.8505 -2.4557 -0.8295
H 1.2920 0.5703 -0.3262
C 0.3012 -1.3254 0.1015
C -0.9229 1.7367 -3.4050
H -1.5830 -3.9795 -3.2014
H 1.2197 -3.2367 -0.1638
C -0.9543 -0.6651 -0.4940
H -0.0271 3.1005 1.9627
C -0.0267 0.2098 4.3161
C -0.1110 -3.0478 -1.7484
O 2.6119 -1.0173 -0.4736
H -1.0412 -0.7259 -2.5662
C -0.1349 0.0078 2.9370
C -0.2680 -1.3969 2.4689
N -0.1424 1.0456 2.0923
C -0.7740 2.2328 -1.1421
H -0.9681 1.1100 -4.2835
H -0.0427 -0.6346 4.9937
H -1.2805 0.1300 0.1715
H 1.7328 -1.1816 -2.3478
H 0.2162 3.4319 4.4269
N 0.1056 1.4169 4.8627
C 2.0519 -1.8019 -1.5062
C -0.8966 -3.5321 -2.5260
C -0.9575 3.0984 -3.4424
S -0.8602 3.7816 -1.8802
C -0.8181 1.2248 -2.0732
C 0.1108 2.4399 4.0098
N -0.0963 -1.9713 1.3469
H -0.6778 2.1349 -0.0751
SMILES: C#C[C@H]1COC[C@]1(CNc1ccsc1)/N=C\c1cnccn1